Isomers of C7H13N, computed (gas phase, 298.15 K, from a machine-learned potential, ±0.18 kcal/mol)

{"isomer": "C1CN[C@H]2CC[C@@H]2C1", "enthalpy_above_the_lowest_of_these_kcal_per_mol": 6.1}
{"isomer": "C1CN[C@H]2CC[C@H]2C1", "enthalpy_above_the_lowest_of_these_kcal_per_mol": 0.0}